# Conformers (computed, gas phase, atoms numbered as in the SMILES, hydrogens last, ±0.4 kJ/mol)

## N#Cc1ccc([C@@H](CCl)c2ccccc2)cc1

conformer	shape	relative energy (kJ/mol)
1	C5-C6-C7-C8 162°; C6-C7-C8-Cl9 -62°; C6-C7-C10-C11 138°	0.0
2	C5-C6-C7-C8 178°; C6-C7-C8-Cl9 69°; C6-C7-C10-C11 142°	4.9

## N#Cc1ccc([C@@H](CF)c2ccccc2)cc1

conformer	shape	relative energy (kJ/mol)
1	C5-C6-C7-C8 178°; C6-C7-C8-F9 -63°; C6-C7-C10-C11 135°	0.0
2	C5-C6-C7-C8 91°; C6-C7-C8-F9 56°; C6-C7-C10-C11 74°	2.9
3	C5-C6-C7-C8 158°; C6-C7-C8-F9 -170°; C6-C7-C10-C11 133°	4.7

## NC(=O)[C@@H](O)c1ccccc1

conformer	shape	relative energy (kJ/mol)
1	H12-N1-C2-O3 -164°; N1-C2-C4-O5 -170°; C2-C4-O5-H15 -13°; C2-C4-C6-C7 -82°; hydrogen bond O5-H···O3 1.96 Å	0.0
2	H12-N1-C2-O3 -171°; N1-C2-C4-O5 -16°; C2-C4-O5-H15 171°; C2-C4-C6-C7 85°	8.0
3	H12-N1-C2-O3 6°; N1-C2-C4-O5 -22°; C2-C4-O5-H15 -76°; C2-C4-C6-C7 63°	11.0